Computed isomers (isolated molecules, 298.15 K, ±0.014 eV):

C12H10ClNS:

isomer,ΔH relative to the lowest isomer listed (eV)
C=C[C@@H](C#N)S/C=C/c1ccc(Cl)cc1,0.000
C=C[C@@H](C#N)S/C=C\c1ccc(Cl)cc1,0.040

C4H7ClFNO:

isomer,ΔH relative to the lowest isomer listed (eV)
O=C(CCCl)NCF,0.000
N=C(CCCl)OCF,0.710
CN(CF)C(=O)CCl,0.403
O=N[C@@H](CF)CCCl,2.813
FN1CCO[C@@H](Cl)C1,2.717

C13H29ClNOPSi:

isomer,ΔH relative to the lowest isomer listed (eV)
CO[C@@H](Cl)[P@@](C)[C@@]1(C)CN[C@@H]([Si](C)(C)C)C[C@@H]1C,0.176
CO[C@@H](Cl)[P@@](C)[C@]1(C)CN[C@@H]([Si](C)(C)C)C[C@@H]1C,0.161
CO[C@@H](Cl)[P@@](C)[C@@]1(C)CN[C@@H]([Si](C)(C)C)C[C@H]1C,0.000
CO[C@@H](Cl)[P@@](C)[C@]1(C)CN[C@@H]([Si](C)(C)C)C[C@H]1C,0.090

C9H8O:

isomer,ΔH relative to the lowest isomer listed (eV)
O=C[C@@H]1C=CC2=CC=C[C@@H]21,1.826
C#CCOc1ccccc1,2.272
Cc1cc2ccccc2o1,0.000